Relaxed molecules: calculated positions (Å); atoms in the order of the SMILES, hydrogens last

atom	x (Å)	y (Å)	z (Å)
C1	-0.744	-1.492	-1.792
C2	-1.064	-0.563	-0.878
N3	-0.553	-0.445	0.399
C4	0.550	-1.314	0.741
C5	-0.491	0.905	0.953
Si6	0.913	2.002	0.309
H7	-1.281	-1.514	-2.727
H8	0.017	-2.239	-1.627
H9	-1.825	0.175	-1.106
H10	1.434	-1.145	0.114
H11	0.821	-1.151	1.782
H12	0.243	-2.352	0.620
H13	-0.429	0.831	2.041
H14	-1.440	1.402	0.738
H15	0.802	3.334	0.940
H16	2.231	1.426	0.647
H17	0.814	2.142	-1.156

Bonds of each atom but hydrogen, with their lengths:
C1: C2 1.342, H7 1.078, H8 1.079
C2: C1 1.342, N3 1.380, H9 1.084
N3: C2 1.380, C4 1.445, C5 1.461
C4: N3 1.445, H10 1.097, H11 1.088, H12 1.089
C5: N3 1.461, Si6 1.895, H13 1.092, H14 1.093
Si6: C5 1.895, H15 1.478, H16 1.478, H17 1.475

Double bond: C1=C2

SMILES: C=CN(C)C[SiH3]

atom	x (Å)	y (Å)	z (Å)
N1	-2.185	1.195	-0.002
C2	-2.311	0.993	-1.325
N3	-1.409	0.668	-2.184
O4	-0.142	0.567	-1.482
C5	0.135	-0.671	-1.046
O6	-0.558	-1.642	-1.165
C7	1.451	-0.651	-0.306
C8	1.206	-0.289	1.149
N9	2.177	-0.672	2.005
O10	0.221	0.328	1.519
H11	-1.327	0.954	0.481
H12	-3.018	1.289	0.543
H13	-3.293	1.138	-1.756
H14	1.912	-1.633	-0.387
H15	2.117	0.100	-0.730
H16	2.070	-0.451	2.978
H17	2.956	-1.227	1.708

Bonds of each atom but hydrogen, with their lengths:
N1: C2 1.344, H11 1.014, H12 1.000
C2: N1 1.344, N3 1.287, H13 1.082
N3: C2 1.287, O4 1.452
O4: N3 1.452, C5 1.341
C5: O4 1.341, O6 1.199, C7 1.510
O6: C5 1.199
C7: C5 1.510, C8 1.519, H14 1.088, H15 1.090
C8: C7 1.519, N9 1.350, O10 1.220
N9: C8 1.350, H16 1.004, H17 1.002
O10: C8 1.220

Double bonds: C2=N3, C5=O6, C8=O10

SMILES: N/C=N\OC(=O)CC(N)=O